Proton affinities (computed, gas phase, 298.15 K, machine-learned potential, ±0.6 kcal/mol)

**COCNC(=O)C(N)C(N)=O**

ion formed: atom; proton affinity (kcal/mol)
COCNC(=O)C([NH3+])C(N)=O: N; 219.9
COCNC(=O)C(N)C(N)=[OH+]: O; 216.9
COCNC(=[OH+])C(N)C(N)=O: O; 216.3

**O=CCNC(=O)OCc1ccccc1**

O=CCNC(=[OH+])OCc1ccccc1: O; 211.7
O=CCNC(=O)[OH+]Cc1ccccc1: O; 194.1